Proton affinities of C=CC1COC(CO)C1, calculated (gas phase, 298.15 K, ±2 kJ/mol)

| ion formed | atom | proton affinity (kJ/mol) |
| --- | --- | --- |
| C=CC1C[OH+]C(CO)C1 | O | 853.5 |